Computed bond dissociation enthalpy by substituent (isolated molecules, 298.15 K, machine-learned potential, ±0.6 kcal/mol):

| substituent | molecule | product | bond dissociation enthalpy (kcal/mol) |
| --- | --- | --- | --- |
| phenyl | Fc1cocc1-c1ccccc1 | Fc1co[c]c1-c1ccccc1 + [H] | 119.6 |
| cyclopropyl | Fc1cocc1C1CC1 | Fc1co[c]c1C1CC1 + [H] | 119.7 |
| H | Fc1ccoc1 | Fc1c[c]oc1 + [H] | 119.8 |
| formyl | O=Cc1cocc1F | O=Cc1[c]occ1F + [H] | 120.2 |
| ethynyl | C#Cc1cocc1F | C#Cc1[c]occ1F + [H] | 120.6 |
| acetoxy | CC(=O)Oc1cocc1F | CC(=O)Oc1[c]occ1F + [H] | 121.1 |
| cyano | N#Cc1cocc1F | N#Cc1[c]occ1F + [H] | 121.2 |
| bromo | Fc1cocc1Br | Fc1co[c]c1Br + [H] | 121.4 |

| substituent | molecule | product | bond dissociation enthalpy (kcal/mol) |
| --- | --- | --- | --- |
| aminomethyl | NCc1cccc2ccc(F)cc12 | NCc1cccc2c[c]c(F)cc12 + [H] | 115.1 |
| phenyl | Fc1ccc2cccc(-c3ccccc3)c2c1 | Fc1[c]cc2cccc(-c3ccccc3)c2c1 + [H] | 115.1 |
| benzyl | Fc1ccc2cccc(Cc3ccccc3)c2c1 | Fc1[c]cc2cccc(Cc3ccccc3)c2c1 + [H] | 115.2 |
| amino | Nc1cccc2ccc(F)cc12 | Nc1cccc2c[c]c(F)cc12 + [H] | 115.2 |
| ethyl | CCc1cccc2ccc(F)cc12 | CCc1cccc2c[c]c(F)cc12 + [H] | 115.2 |
| vinyl | C=Cc1cccc2ccc(F)cc12 | C=Cc1cccc2c[c]c(F)cc12 + [H] | 115.2 |
| acetoxy | CC(=O)Oc1cccc2ccc(F)cc12 | CC(=O)Oc1cccc2c[c]c(F)cc12 + [H] | 115.2 |
| chloro | Fc1ccc2cccc(Cl)c2c1 | Fc1[c]cc2cccc(Cl)c2c1 + [H] | 115.4 |

| substituent | molecule | product | bond dissociation enthalpy (kcal/mol) |
| --- | --- | --- | --- |
| tert-butyl | CC(=O)Nc1cccc(NC(=O)CC(C)(C)C)c1 | CC(=O)Nc1[c]c(NC(=O)CC(C)(C)C)ccc1 + [H] | 113.1 |
| H | CC(=O)Nc1cccc(NC(C)=O)c1 | CC(=O)Nc1[c]c(NC(C)=O)ccc1 + [H] | 113.3 |
| methylsulfonyl | CC(=O)Nc1cccc(NC(=O)CS(C)(=O)=O)c1 | CC(=O)Nc1[c]c(NC(=O)CS(C)(=O)=O)ccc1 + [H] | 113.4 |
| mercapto | CC(=O)Nc1cccc(NC(=O)CS)c1 | CC(=O)Nc1[c]c(NC(=O)CS)ccc1 + [H] | 113.4 |
| bromo | CC(=O)Nc1cccc(NC(=O)CBr)c1 | CC(=O)Nc1[c]c(NC(=O)CBr)ccc1 + [H] | 113.5 |
| cyano | CC(=O)Nc1cccc(NC(=O)CC#N)c1 | CC(=O)Nc1[c]c(NC(=O)CC#N)ccc1 + [H] | 113.5 |
| methoxy | COCC(=O)Nc1cccc(NC(C)=O)c1 | COCC(=O)Nc1[c]c(NC(C)=O)ccc1 + [H] | 113.5 |
| amino | CC(=O)Nc1cccc(NC(=O)CN)c1 | CC(=O)Nc1[c]c(NC(=O)CN)ccc1 + [H] | 113.5 |